Distorted molecules: calculated positions (Å), displacements from the relaxed shape (Å), forces (kJ/mol/Å, ±0.9) and work on the way back, half of force times distance (kJ/mol); atoms in the order of the SMILES, hydrogens last

O=C(CCl)[C@H](O)c1ccco1

18
positions, displacements, forces, work
O 2.582 -0.645 -0.796 -0.093 -0.061 -0.019 -201.0 89.4 108.3 -5.6
C 1.424 -0.720 -0.220 -0.174 0.110 0.068 823.5 -194.4 -468.4 98.3
C 1.554 -1.261 1.034 0.073 -0.045 -0.135 -252.7 -57.4 694.0 54.8
Cl 0.593 -2.876 1.404 0.136 -0.221 0.017 83.9 157.1 -62.0 12.2
C 0.380 -0.574 -1.117 0.054 0.107 0.004 -609.8 -298.3 -170.7 32.8
O 0.726 -0.327 -2.415 0.068 -0.040 0.008 -88.5 41.8 -0.7 3.8
C -0.612 0.303 -0.514 -0.023 0.026 -0.074 84.9 364.7 68.1 -1.2
C -1.798 0.145 -0.010 0.061 -0.034 -0.035 -360.1 306.5 56.1 17.2
C -2.278 1.647 0.501 -0.114 0.204 -0.126 -387.5 -568.2 145.7 45.0
C -1.174 2.320 0.495 -0.122 0.117 0.013 291.6 191.6 -44.1 6.9
O -0.164 1.662 -0.183 -0.089 0.153 -0.022 37.6 -122.3 -15.8 10.9
H 2.539 -1.382 1.526 0.069 0.052 -0.030 -49.9 -6.4 -122.5 0.1
H 1.011 -0.485 1.683 -0.013 -0.082 -0.043 44.2 -114.7 -17.3 -4.8
H -0.373 -1.759 -1.163 -0.193 -0.109 -0.024 225.9 291.7 56.4 38.4
H 1.662 -0.218 -2.360 0.048 -0.078 0.064 146.5 14.0 -27.6 -2.1
H -2.467 -0.675 -0.183 0.028 0.010 -0.129 -6.0 -19.9 23.4 1.7
H -3.328 1.690 1.072 -0.245 -0.052 -0.024 274.1 48.6 -145.6 33.1
H -0.853 3.314 0.917 -0.047 0.102 0.160 -56.7 -123.8 -77.5 11.2

Sum of the work: 352.5 kJ/mol. Energy above the relaxed shape: 385.5 kJ/mol

C#CC[C@H](C=O)/C=C\c1ccco1

23
positions, displacements, forces, work
C -1.239 -3.612 -0.840 0.091 -0.016 -0.010 53.1 -476.8 280.2 -4.8
C -1.419 -2.549 -1.276 0.041 -0.040 0.060 -120.8 611.1 -314.6 24.1
C -1.632 -1.169 -1.931 -0.039 0.008 -0.012 702.2 -295.7 -129.7 14.1
C -0.795 -0.132 -1.154 0.040 -0.004 -0.045 -371.6 -5.9 231.0 12.6
C -1.100 1.220 -1.662 -0.032 -0.039 0.017 488.3 220.0 420.8 8.5
O -1.647 1.533 -2.614 0.099 0.048 0.037 -388.8 65.0 -520.9 27.3
C 0.620 -0.292 -1.039 -0.025 0.098 0.053 50.7 -323.3 -495.8 29.6
C 1.526 -0.022 -0.168 -0.001 0.012 -0.023 325.2 109.7 282.6 2.8
C 1.379 0.684 1.108 0.088 0.028 0.007 -806.0 -156.9 -830.6 40.6
C 2.063 0.964 2.057 -0.073 0.050 -0.084 1038.2 107.6 1081.4 80.6
C 1.379 1.598 3.275 0.000 -0.030 0.158 -402.8 -398.1 -1077.2 79.1
C 0.161 1.692 2.601 0.027 -0.067 0.001 -165.2 192.9 253.4 8.6
O 0.048 1.215 1.349 -0.009 0.039 -0.025 154.7 -68.7 68.7 2.9
H -1.189 -4.492 -0.212 0.032 0.066 0.182 13.2 43.3 -68.1 4.6
H -1.142 -1.207 -3.044 0.080 -0.025 -0.099 -158.0 -1.9 235.3 17.9
H -2.578 -0.885 -1.913 0.067 0.014 0.064 -407.6 102.6 -29.6 13.9
H -1.271 -0.135 -0.131 -0.064 -0.029 -0.048 55.6 14.4 -57.3 0.6
H -0.492 2.117 -1.181 0.061 0.046 -0.042 -75.6 -159.4 33.5 6.7
H 0.957 -0.871 -2.017 -0.078 0.031 -0.053 -8.9 113.3 196.3 3.1
H 2.596 -0.292 -0.308 0.030 0.007 -0.013 -95.2 4.7 -30.5 1.2
H 3.180 0.592 2.170 0.012 -0.026 -0.027 -228.9 86.9 -46.8 1.9
H 1.694 2.049 4.044 -0.019 0.054 -0.026 229.9 283.8 549.2 1.7
H -0.791 2.194 2.939 -0.020 -0.022 -0.020 118.4 -68.9 -31.4 0.1

Sum of the work: 377.6 kJ/mol. Energy above the relaxed shape: 370.5 kJ/mol

COCCBc1cccs1

21
positions, displacements, forces, work
C 2.116 -2.575 -1.145 -0.033 0.028 0.004 -160.2 -100.1 -109.8 -1.0
O 1.254 -1.362 -0.953 -0.105 0.088 0.030 168.2 -325.5 -108.4 24.8
C 0.065 -1.559 -1.765 -0.085 -0.025 -0.050 65.6 409.4 588.7 22.6
C -0.663 -0.255 -1.391 -0.018 0.026 0.021 69.8 59.5 -203.4 2.0
B -0.922 -0.171 0.115 -0.028 -0.032 -0.015 -26.0 -100.9 69.9 -1.5
C -0.790 1.154 0.799 0.005 -0.017 -0.106 -68.6 62.1 448.2 24.5
C -1.048 1.299 2.243 0.014 -0.082 -0.004 202.0 579.8 -490.9 21.4
C -0.844 2.724 2.706 0.033 0.010 0.039 -102.9 -435.8 98.5 2.0
C -0.436 3.478 1.720 0.030 -0.044 0.086 76.4 466.5 -363.9 24.8
S -0.316 2.676 0.156 -0.006 0.017 -0.023 -12.9 18.0 100.7 1.0
H 3.021 -2.460 -0.623 -0.042 -0.003 -0.041 102.0 61.9 70.4 3.7
H 2.414 -2.783 -2.270 0.014 -0.022 -0.068 -92.6 58.9 197.9 8.0
H 1.657 -3.571 -0.694 0.027 -0.079 0.082 35.0 202.1 -99.6 11.6
H -0.424 -2.392 -1.417 -0.015 0.033 -0.017 -141.3 -194.4 73.6 2.8
H 0.301 -1.623 -2.699 -0.072 0.014 0.084 140.0 -42.0 -552.6 28.5
H -1.669 -0.465 -1.792 -0.044 -0.095 0.104 -8.3 100.8 -38.8 6.6
H -0.061 0.770 -1.838 0.092 0.183 0.016 -191.7 -293.6 88.4 35.0
H -1.347 -1.155 0.802 -0.119 -0.047 0.052 52.7 105.6 -86.8 7.9
H -1.234 0.609 2.915 0.146 0.031 0.019 -108.9 -360.0 262.0 11.0
H -1.022 2.990 3.734 0.011 -0.079 0.060 6.2 26.5 -2.8 1.1
H -0.335 4.676 1.629 -0.087 0.099 -0.043 -4.4 -298.7 58.5 15.9

Sum of the work: 252.5 kJ/mol. Energy above the relaxed shape: 259.3 kJ/mol

C1=C([C@H]2CO2)[C@@H]1Cc1ccccc1

25
positions, displacements, forces, work
C -2.219 1.266 -1.823 0.003 0.000 0.095 -476.9 162.4 -536.0 26.2
C -1.221 0.466 -2.034 0.034 0.054 0.025 -137.2 -325.6 -223.7 13.9
C -0.725 -0.708 -2.762 -0.154 -0.097 0.075 152.3 455.0 -368.1 47.6
C 0.809 -0.807 -2.561 -0.012 0.146 -0.031 29.9 -84.8 85.8 7.7
O -0.243 -1.767 -2.212 -0.005 0.048 -0.086 165.6 -336.6 325.5 22.5
C -1.262 1.191 -0.853 -0.047 -0.036 -0.054 371.0 544.7 573.5 34.0
C -1.572 0.723 0.534 -0.037 0.108 -0.019 -527.3 -189.4 -325.9 -2.6
C -0.458 0.336 1.114 -0.176 0.137 -0.163 1290.3 -590.6 789.0 218.3
C 0.323 -1.124 1.075 0.045 -0.062 0.010 -60.6 514.3 69.3 17.0
C 1.571 -1.460 1.679 0.103 -0.038 -0.009 -502.2 217.0 -193.4 29.1
C 2.140 -0.558 2.490 0.022 -0.032 -0.040 296.7 63.9 207.4 1.9
C 1.635 0.735 2.709 0.067 0.002 -0.039 -353.8 -321.6 -290.0 6.5
C 0.333 1.073 2.163 -0.044 -0.016 0.039 -86.2 58.2 -263.2 3.7
H -3.131 1.775 -2.366 -0.027 0.036 -0.059 193.9 -111.4 160.1 9.3
H -1.010 -0.854 -3.835 -0.066 -0.070 0.004 -34.7 52.5 96.4 0.5
H 1.453 -1.269 -3.303 0.000 0.072 0.016 -28.4 39.3 -29.1 -1.2
H 1.409 -0.373 -1.674 0.094 0.058 0.045 -162.8 -49.1 -129.9 12.0
H -0.532 2.165 -0.668 -0.044 0.127 0.071 -109.1 -204.4 -63.8 12.8
H -1.954 1.445 1.188 0.126 0.104 0.026 -146.2 134.0 28.5 1.9
H -2.225 -0.224 0.429 -0.037 0.023 0.025 20.8 154.2 24.3 -1.7
H -0.126 -1.774 0.446 0.090 -0.017 0.048 -128.5 -221.6 -179.4 8.2
H 1.808 -2.436 1.511 -0.078 -0.031 -0.008 131.2 -228.9 -9.5 1.5
H 3.064 -0.997 2.987 0.022 -0.189 -0.030 -95.9 134.9 -24.8 13.4
H 1.975 1.295 3.460 -0.088 -0.139 0.055 154.2 223.5 239.6 15.7
H -0.055 2.117 2.308 -0.005 0.049 0.006 44.0 -90.0 37.4 2.2

Sum of the work: 500.6 kJ/mol. Energy above the relaxed shape: 510.1 kJ/mol